Torsional energies (calculated, gas phase, the rest relaxed at each angle, atoms numbered as in the SMILES, hydrogens last, from a machine-learned potential, ±0.1 kcal/mol):

**CC(=O)C[C@@H]1CC(=O)OC1=O**

C2-C4-C5-C6 angle (degrees)  relative energy (kcal/mol)
0                            6.8
30                           3.3
60                           0.0
90                           2.8
120                          7.5
150                          6.9
180                          2.3
210                          2.4
240                          2.9
270                          1.3
300                          0.9
330                          4.0

**CC(=O)c1ccc(C(F)F)s1**

C6-C7-C8-F9 angle (degrees)  relative energy (kcal/mol)
0                            0.2
30                           0.2
60                           0.5
90                           0.3
120                          0.0
150                          0.2
180                          0.6
210                          0.2
240                          0.0
270                          0.3
300                          0.5
330                          0.2